Proton affinities, computed (gas phase, 298.15 K, machine-learned potential, ±0.02 eV)

NCc1nc(C2CC2)co1

ion formed: atom, proton affinity (eV)
NCc1[nH+]c(C2CC2)co1: N, 9.785
[NH3+]Cc1nc(C2CC2)co1: N, 9.464

C=Cc1csc(SC)n1

C=Cc1csc(SC)[nH+]1: N, 9.635
C=Cc1csc([SH+]C)n1: S, 8.357